# Reaction energies (computed, isolated molecules, 298.15 K, ±0.03 eV)

{"reaction": "ClC1Cc2cnncc2O1 + Cl → c1nncc2c1CCO2 + ClCl", "type": "reverse of the chlorination of a saturated carbon", "heat_of_reaction_ev": 1.345, "delta_g_ev": 1.312}
{"reaction": "ClC1COc2cnncc21 + Cl → c1nncc2c1CCO2 + ClCl", "type": "reverse of the chlorination of a saturated carbon", "heat_of_reaction_ev": 1.203, "delta_g_ev": 1.178}
{"reaction": "O=[N+]([O-])c1nncc2c1CCO2 + O → c1nncc2c1CCO2 + O[N+](=O)[O-]", "type": "reverse of the nitration of the aromatic ring with nitric acid", "heat_of_reaction_ev": 1.163, "delta_g_ev": 1.107}
{"reaction": "O=[N+]([O-])c1nncc2c1OCC2 + O → c1nncc2c1CCO2 + O[N+](=O)[O-]", "type": "reverse of the nitration of the aromatic ring with nitric acid", "heat_of_reaction_ev": 0.991, "delta_g_ev": 0.944}
{"reaction": "Clc1nncc2c1CCSC2 + Cl → c1nncc2c1CCSC2 + ClCl", "type": "reverse of the chlorination of the aromatic ring", "heat_of_reaction_ev": 1.298, "delta_g_ev": 1.269}
{"reaction": "O=[N+]([O-])c1nncc2c1CSCC2 + O → c1nncc2c1CCSC2 + O[N+](=O)[O-]", "type": "reverse of the nitration of the aromatic ring with nitric acid", "heat_of_reaction_ev": 1.081, "delta_g_ev": 1.023}
{"reaction": "ClC1Cc2cnncc2CS1 + Cl → c1nncc2c1CCSC2 + ClCl", "type": "reverse of the chlorination of a saturated carbon", "heat_of_reaction_ev": 1.250, "delta_g_ev": 1.218}
{"reaction": "ClC1CSCc2cnncc21 + Cl → c1nncc2c1CCSC2 + ClCl", "type": "reverse of the chlorination of a saturated carbon", "heat_of_reaction_ev": 1.219, "delta_g_ev": 1.194}
{"reaction": "O=[N+]([O-])c1nncc2c1CO2 + O → c1nncc2c1CO2 + O[N+](=O)[O-]", "type": "reverse of the nitration of the aromatic ring with nitric acid", "heat_of_reaction_ev": 1.121, "delta_g_ev": 1.070}
{"reaction": "Clc1nncc2c1CO2 + Cl → c1nncc2c1CO2 + ClCl", "type": "reverse of the chlorination of the aromatic ring", "heat_of_reaction_ev": 1.269, "delta_g_ev": 1.250}
{"reaction": "ClC1Oc2cnncc21 + Cl → c1nncc2c1CO2 + ClCl", "type": "reverse of the chlorination of a saturated carbon", "heat_of_reaction_ev": 1.196, "delta_g_ev": 1.180}
{"reaction": "Clc1nncc2c1OC2 + Cl → c1nncc2c1CO2 + ClCl", "type": "reverse of the chlorination of the aromatic ring", "heat_of_reaction_ev": 1.212, "delta_g_ev": 1.194}
{"reaction": "Clc1occ2cnncc12 + Cl → c1nncc2cocc12 + ClCl", "type": "reverse of the chlorination of the aromatic ring", "heat_of_reaction_ev": 1.117, "delta_g_ev": 1.119}
{"reaction": "O=[N+]([O-])c1nncc2cocc12 + O → c1nncc2cocc12 + O[N+](=O)[O-]", "type": "reverse of the nitration of the aromatic ring with nitric acid", "heat_of_reaction_ev": 1.158, "delta_g_ev": 1.116}
{"reaction": "O=[N+]([O-])c1occ2cnncc12 + O → c1nncc2cocc12 + O[N+](=O)[O-]", "type": "reverse of the nitration of the aromatic ring with nitric acid", "heat_of_reaction_ev": 1.013, "delta_g_ev": 0.976}
{"reaction": "Clc1nncc2cocc12 + Cl → c1nncc2cocc12 + ClCl", "type": "reverse of the chlorination of the aromatic ring", "heat_of_reaction_ev": 1.327, "delta_g_ev": 1.323}
{"reaction": "O=[N+]([O-])c1onc2cnncc12 + O → c1nncc2nocc12 + O[N+](=O)[O-]", "type": "reverse of the nitration of the aromatic ring with nitric acid", "heat_of_reaction_ev": 0.805, "delta_g_ev": 0.757}
{"reaction": "Clc1onc2cnncc12 + Cl → c1nncc2nocc12 + ClCl", "type": "reverse of the chlorination of the aromatic ring", "heat_of_reaction_ev": 1.105, "delta_g_ev": 1.088}
{"reaction": "Clc1nncc2nocc12 + Cl → c1nncc2nocc12 + ClCl", "type": "reverse of the chlorination of the aromatic ring", "heat_of_reaction_ev": 1.294, "delta_g_ev": 1.273}
{"reaction": "O=[N+]([O-])c1nncc2conc12 + O → c1nncc2nocc12 + O[N+](=O)[O-]", "type": "reverse of the nitration of the aromatic ring with nitric acid", "heat_of_reaction_ev": 0.887, "delta_g_ev": 0.839}
{"reaction": "O=[N+]([O-])c1snc2cnncc12 + O → c1nncc2nscc12 + O[N+](=O)[O-]", "type": "reverse of the nitration of the aromatic ring with nitric acid", "heat_of_reaction_ev": 0.898, "delta_g_ev": 0.846}
{"reaction": "Clc1nncc2nscc12 + Cl → c1nncc2nscc12 + ClCl", "type": "reverse of the chlorination of the aromatic ring", "heat_of_reaction_ev": 1.316, "delta_g_ev": 1.294}
{"reaction": "Clc1nncc2csnc12 + Cl → c1nncc2nscc12 + ClCl", "type": "reverse of the chlorination of the aromatic ring", "heat_of_reaction_ev": 1.240, "delta_g_ev": 1.218}
{"reaction": "O=[N+]([O-])c1nncc2csnc12 + O → c1nncc2nscc12 + O[N+](=O)[O-]", "type": "reverse of the nitration of the aromatic ring with nitric acid", "heat_of_reaction_ev": 0.937, "delta_g_ev": 0.892}